# Heats of reaction, computed (gas phase, 298.15 K, ±0.03 eV)

reaction                                                               type                             ΔH (eV)
C=CCC(=O)C=CCC1CC1 + O (water) ⇌ C=CCC(O)(O)C=CCC1CC1                  hydration of the carbonyl group  -0.195
C=CCC(=O)C=CCC=O + NO (hydroxylamine) ⇌ C=CCC(=O)C=CCC=NO + O (water)  oxime formation                  -0.561
C=CCC(=O)C=CCCC + O (water) ⇌ C=CCC(O)(O)C=CCCC                        hydration of the carbonyl group  -0.205